# Conformers (computed, gas phase, atoms numbered as in the SMILES, hydrogens last, ±0.1 kcal/mol)

## C=CCOCOCS(C)(=O)=O

{"conformer": "1", "shape": "C1-C2-C3-O4 123°; C2-C3-O4-C5 -72°; C3-O4-C5-O6 -70°; O4-C5-O6-C7 -67°; C5-O6-C7-S8 -91°", "delta_e_kcal_per_mol": 0.00}
{"conformer": "2", "shape": "C1-C2-C3-O4 -126°; C2-C3-O4-C5 -177°; C3-O4-C5-O6 -69°; O4-C5-O6-C7 -66°; C5-O6-C7-S8 -92°", "delta_e_kcal_per_mol": 0.47}
{"conformer": "3", "shape": "C1-C2-C3-O4 -5°; C2-C3-O4-C5 -85°; C3-O4-C5-O6 -73°; O4-C5-O6-C7 -67°; C5-O6-C7-S8 -91°", "delta_e_kcal_per_mol": 0.50}
{"conformer": "4", "shape": "C1-C2-C3-O4 -6°; C2-C3-O4-C5 -86°; C3-O4-C5-O6 -74°; O4-C5-O6-C7 -60°; C5-O6-C7-S8 125°", "delta_e_kcal_per_mol": 1.45}
{"conformer": "5", "shape": "C1-C2-C3-O4 122°; C2-C3-O4-C5 -73°; C3-O4-C5-O6 -69°; O4-C5-O6-C7 -74°; C5-O6-C7-S8 87°", "delta_e_kcal_per_mol": 1.51}

## C[Si](C)(C)O/C=C/c1ccccc1

{"conformer": "1", "shape": "C1-Si2-O5-C6 -59°; Si2-O5-C6-C7 176°; C6-C7-C8-C9 16°", "delta_e_kcal_per_mol": 0.00}
{"conformer": "2", "shape": "C1-Si2-O5-C6 177°; Si2-O5-C6-C7 6°; C6-C7-C8-C9 -158°", "delta_e_kcal_per_mol": 0.07}
{"conformer": "3", "shape": "C1-Si2-O5-C6 -69°; Si2-O5-C6-C7 143°; C6-C7-C8-C9 -25°", "delta_e_kcal_per_mol": 0.13}

## N[C@](O)(CCc1ccccc1)c1ccccc1

{"conformer": "1", "shape": "H18-N1-C2-O3 -61°; N1-C2-O3-H20 -163°; N1-C2-C4-C5 -171°; C2-C4-C5-C6 -65°; C4-C5-C6-C7 113°", "delta_e_kcal_per_mol": 0.00}
{"conformer": "2", "shape": "H18-N1-C2-O3 -66°; N1-C2-O3-H20 70°; N1-C2-C4-C5 -62°; C2-C4-C5-C6 -179°; C4-C5-C6-C7 -89°", "delta_e_kcal_per_mol": 0.24}
{"conformer": "3", "shape": "H18-N1-C2-O3 49°; N1-C2-O3-H20 66°; N1-C2-C4-C5 58°; C2-C4-C5-C6 174°; C4-C5-C6-C7 -89°", "delta_e_kcal_per_mol": 0.66}
{"conformer": "4", "shape": "H18-N1-C2-O3 -59°; N1-C2-O3-H20 -74°; N1-C2-C4-C5 49°; C2-C4-C5-C6 61°; C4-C5-C6-C7 61°", "delta_e_kcal_per_mol": 1.03}
{"conformer": "5", "shape": "H18-N1-C2-O3 -81°; N1-C2-O3-H20 -35°; N1-C2-C4-C5 174°; C2-C4-C5-C6 -179°; C4-C5-C6-C7 -89°", "delta_e_kcal_per_mol": 1.04}

## COC1CCN(SC)CC1

{"conformer": "1", "shape": "C1-O2-C3-C4 167°; C5-N6-S7-C8 -67°; O2 on C3 equatorial; S7 on N6 equatorial", "delta_e_kcal_per_mol": 0.00}
{"conformer": "2", "shape": "C1-O2-C3-C4 167°; C5-N6-S7-C8 110°; O2 on C3 equatorial; S7 on N6 equatorial", "delta_e_kcal_per_mol": 1.08}
{"conformer": "3", "shape": "C1-O2-C3-C4 169°; C5-N6-S7-C8 -115°; O2 on C3 equatorial; S7 on N6 axial", "delta_e_kcal_per_mol": 1.53}
{"conformer": "4", "shape": "C1-O2-C3-C4 -60°; C5-N6-S7-C8 123°; O2 on C3 equatorial; S7 on N6 equatorial", "delta_e_kcal_per_mol": 3.18}
{"conformer": "5", "shape": "C1-O2-C3-C4 67°; C5-N6-S7-C8 66°", "delta_e_kcal_per_mol": 5.80}

## C[C@H](CCS)N(C)C

{"conformer": "1", "shape": "C1-C2-C3-C4 -174°; C2-C3-C4-S5 -57°; C3-C4-S5-H17 74°; C1-C2-N6-C7 57°", "delta_e_kcal_per_mol": 0.00}
{"conformer": "2", "shape": "C1-C2-C3-C4 174°; C2-C3-C4-S5 -65°; C3-C4-S5-H17 -67°; C1-C2-N6-C7 -76°", "delta_e_kcal_per_mol": 0.63}
{"conformer": "3", "shape": "C1-C2-C3-C4 179°; C2-C3-C4-S5 -180°; C3-C4-S5-H17 60°; C1-C2-N6-C7 56°", "delta_e_kcal_per_mol": 0.90}
{"conformer": "4", "shape": "C1-C2-C3-C4 171°; C2-C3-C4-S5 84°; C3-C4-S5-H17 -60°; C1-C2-N6-C7 53°", "delta_e_kcal_per_mol": 1.16}
{"conformer": "5", "shape": "C1-C2-C3-C4 179°; C2-C3-C4-S5 -175°; C3-C4-S5-H17 -177°; C1-C2-N6-C7 -71°", "delta_e_kcal_per_mol": 1.49}

## CC(C)c1cnc2c(c1)C[C@H](C(C)(C)C)NC2

{"conformer": "1", "shape": "C1-C2-C4-C5 119°; C10-C11-C12-C13 -71°", "delta_e_kcal_per_mol": 0.00}
{"conformer": "2", "shape": "C1-C2-C4-C5 61°; C10-C11-C12-C13 50°", "delta_e_kcal_per_mol": 0.36}
{"conformer": "3", "shape": "C1-C2-C4-C5 -117°; C10-C11-C12-C13 52°", "delta_e_kcal_per_mol": 2.40}
{"conformer": "4", "shape": "C1-C2-C4-C5 -58°; C10-C11-C12-C13 -72°", "delta_e_kcal_per_mol": 2.90}
{"conformer": "5", "shape": "C1-C2-C4-C5 56°; C10-C11-C12-C13 50°", "delta_e_kcal_per_mol": 2.92}